Computed conformers (isolated molecules, atoms numbered as in the SMILES, hydrogens last, machine-learned potential, ±0.4 kJ/mol)

C#CCC(=C)/C=C/C(=O)O:

conformer	shape	ΔE (kJ/mol)
1	C2-C3-C4-C5 0°; C3-C4-C6-C7 0°; C6-C7-C8-O9 0°; C7-C8-O10-H18 180°	0.0
2	C2-C3-C4-C5 0°; C3-C4-C6-C7 0°; C6-C7-C8-O9 -180°; C7-C8-O10-H18 -180°	1.5
3	C2-C3-C4-C5 -113°; C3-C4-C6-C7 0°; C6-C7-C8-O9 1°; C7-C8-O10-H18 -180°	3.1
4	C2-C3-C4-C5 1°; C3-C4-C6-C7 149°; C6-C7-C8-O9 -1°; C7-C8-O10-H18 180°	12.5
5	C2-C3-C4-C5 -1°; C3-C4-C6-C7 -148°; C6-C7-C8-O9 179°; C7-C8-O10-H18 -180°	14.0

C#CCC(=C)/C=C\C(=O)O:

conformer	shape	ΔE (kJ/mol)
1	C2-C3-C4-C5 -124°; C3-C4-C6-C7 16°; C6-C7-C8-O9 32°; C7-C8-O10-H18 -178°	0.0
2	C2-C3-C4-C5 -122°; C3-C4-C6-C7 78°; C6-C7-C8-O9 -9°; C7-C8-O10-H18 180°	5.7
3	C2-C3-C4-C5 -126°; C3-C4-C6-C7 -147°; C6-C7-C8-O9 -18°; C7-C8-O10-H18 180°	8.2
4	C2-C3-C4-C5 5°; C3-C4-C6-C7 -119°; C6-C7-C8-O9 -152°; C7-C8-O10-H18 180°	8.9

C#CCC(=C)/C=C/CN:

conformer	shape	ΔE (kJ/mol)
1	C2-C3-C4-C5 0°; C3-C4-C6-C7 0°; C6-C7-C8-N9 -124°; C7-C8-N9-H19 -176°	0.0
2	C2-C3-C4-C5 0°; C3-C4-C6-C7 0°; C6-C7-C8-N9 0°; C7-C8-N9-H19 60°	0.8
3	C2-C3-C4-C5 0°; C3-C4-C6-C7 0°; C6-C7-C8-N9 6°; C7-C8-N9-H19 67°	1.8
4	C2-C3-C4-C5 -113°; C3-C4-C6-C7 0°; C6-C7-C8-N9 0°; C7-C8-N9-H19 -58°	3.3
5	C2-C3-C4-C5 -113°; C3-C4-C6-C7 0°; C6-C7-C8-N9 -118°; C7-C8-N9-H19 53°	3.4

C#CCC(=C)/C=C/CO:

conformer	shape	ΔE (kJ/mol)
1	C2-C3-C4-C5 1°; C3-C4-C6-C7 -1°; C6-C7-C8-O9 -120°; C7-C8-O9-H19 56°	0.0
2	C2-C3-C4-C5 113°; C3-C4-C6-C7 -2°; C6-C7-C8-O9 -122°; C7-C8-O9-H19 53°	2.7
3	C2-C3-C4-C5 -113°; C3-C4-C6-C7 0°; C6-C7-C8-O9 -119°; C7-C8-O9-H19 56°	3.1
4	C2-C3-C4-C5 0°; C3-C4-C6-C7 0°; C6-C7-C8-O9 0°; C7-C8-O9-H19 -179°	3.8
5	C2-C3-C4-C5 113°; C3-C4-C6-C7 1°; C6-C7-C8-O9 0°; C7-C8-O9-H19 180°	6.2